Geometry, calculated (isolated molecules, Å, at the energy minimum)

35
C15H17ClN2
H -2.87 2.17 -2.23
C 2.24 -2.16 1.07
C -1.95 -0.49 -0.23
N 4.13 1.33 -0.16
H -1.16 -0.31 -2.89
H -0.15 -2.15 2.78
H -3.75 -1.24 0.65
H 3.96 -0.70 0.03
H -2.60 -2.35 2.53
N 1.50 -0.91 1.13
C 3.54 2.51 0.01
C -2.68 -1.19 0.73
C -2.34 1.69 -1.41
H 4.11 3.38 -0.28
H -1.28 1.88 -1.51
H 2.46 -2.47 0.04
C 3.45 0.23 0.19
C 0.09 -1.01 0.98
Cl -2.88 2.51 0.09
C -2.03 -1.81 1.79
H 1.83 3.62 0.68
C -2.24 -0.41 -2.73
H 1.64 -2.94 1.54
C 2.16 0.25 0.73
C -2.64 0.20 -1.38
C 2.26 2.64 0.55
C -0.65 -1.71 1.93
H 3.18 -2.07 1.61
C -0.56 -0.42 -0.10
H 0.57 1.59 1.34
C 1.56 1.51 0.91
H -3.71 0.08 -1.25
H -2.75 0.08 -3.55
H 0.03 0.11 -0.84
H -2.48 -1.47 -2.75
SMILES: C[C@H](CCl)c1cccc(N(C)c2cccnc2)c1

22
C8H10N2O2
H 2.39 3.26 0.37
C -2.35 -1.76 0.03
H -1.95 -2.36 0.85
N -1.16 1.40 1.08
H 2.85 2.19 1.70
C -1.52 -1.96 -1.22
O 3.46 1.61 -0.18
C -1.17 0.23 0.45
O -2.37 -0.39 0.43
H -1.60 -2.99 -1.55
N 1.14 0.35 -0.08
H 3.06 0.78 -0.48
C 0.01 2.04 1.13
H 0.01 3.00 1.63
C 2.50 2.21 0.66
C 1.17 1.51 0.57
H -3.39 -2.02 -0.13
H -1.92 -1.32 -2.02
H 0.52 -1.48 -1.83
H 0.40 -2.38 -0.33
C -0.02 -0.30 -0.15
C -0.07 -1.59 -0.92
SMILES: OCc1cnc2c(n1)CCCO2

17
C5H9NOS
O 0.24 -0.32 -2.70
C -0.49 -1.12 1.29
S -0.72 0.40 2.27
C -1.07 -0.15 -0.93
H -0.23 2.13 0.66
C 0.38 1.40 1.21
H -2.02 0.13 -0.48
H 1.92 -0.03 0.75
H -1.45 -1.63 1.21
H 0.53 -1.50 -0.59
H 0.22 -1.78 1.78
H 1.09 1.94 1.83
H 0.11 -0.17 -3.64
N -1.02 0.03 -2.19
H 1.41 0.92 -0.65
C 0.04 -0.67 -0.07
C 1.06 0.43 0.25
SMILES: O/N=C\[C@H]1CCSC1

31
C13H15FOS
H -2.73 -2.18 -5.02
H 2.80 1.11 3.79
C -1.06 -2.10 -2.94
C 1.14 3.31 4.12
S -0.16 1.25 3.01
H 4.28 1.05 1.85
H 3.13 2.15 0.92
C 2.55 1.66 2.88
C -2.18 -3.09 -4.77
H 0.19 3.84 4.11
H -2.05 0.33 1.11
H -1.90 -3.61 -5.67
H 1.15 3.00 2.00
C 0.17 -1.13 -1.11
H -2.81 -3.73 -4.15
C -1.02 -0.69 -0.50
H 1.12 -0.93 -0.63
C 0.15 -1.81 -2.30
C 1.26 2.41 2.90
O -0.97 -2.78 -4.11
H 1.07 -2.15 -2.77
F 2.15 4.25 4.10
H 1.02 0.24 1.16
C -1.06 0.07 0.75
C -2.22 -0.99 -1.15
H -3.15 -0.67 -0.70
H -3.20 -1.90 -2.82
C 3.36 1.61 1.83
H 1.23 2.73 5.04
C -2.25 -1.69 -2.36
C 0.00 0.45 1.46
SMILES: C=C[C@H](CF)S/C=C/c1ccc(OC)cc1

26
C11H12O2S
H 4.12 -0.23 -0.81
H -5.07 -0.47 0.48
H 0.08 0.98 1.27
H 2.38 -2.52 0.38
H -5.06 2.06 1.19
C -1.91 0.62 0.57
C 2.55 -1.49 0.08
C 3.93 -1.06 -0.14
O -0.27 -1.86 0.84
H 2.21 1.12 -0.25
H -2.62 -1.36 0.09
H 1.13 -1.43 -1.49
S -2.63 2.11 1.04
C 0.15 -0.87 0.30
H 0.12 2.30 -0.79
C -0.43 0.54 0.40
C 1.55 0.64 -0.98
H 1.98 0.78 -1.97
C 0.14 1.22 -0.86
H 4.74 -1.76 -0.01
O 3.23 -0.71 1.06
C -4.18 0.14 0.58
C 1.39 -0.83 -0.60
C -2.86 -0.34 0.36
H -0.47 0.93 -1.72
C -4.21 1.45 0.96
SMILES: O=C1[C@H](c2cccs2)CC[C@H]1[C@H]1CO1

26
C11H12O2S
C -0.91 0.94 1.28
H -3.95 0.63 2.64
H 1.86 -1.31 -2.85
H -1.89 -0.85 1.94
S -1.31 2.62 1.24
O 2.77 -1.32 -0.94
C 1.64 -1.48 -1.80
C 2.25 -2.64 -1.16
H -3.51 3.17 2.13
H 1.77 -3.08 -0.30
H 1.12 0.37 1.66
H -0.49 -1.37 -1.78
H 0.85 0.93 -2.52
C 0.25 -0.94 0.20
C -3.04 1.02 2.20
C -1.94 0.22 1.82
C 1.02 1.26 -0.35
C 0.44 0.45 0.81
H 0.85 2.33 -0.25
O 0.05 -1.95 0.82
H -0.69 1.02 -1.66
C 0.34 0.67 -1.59
H 2.10 1.09 -0.40
C 0.35 -0.84 -1.33
C -2.84 2.35 1.95
H 2.89 -3.28 -1.75
SMILES: O=C1[C@H](c2cccs2)CC[C@H]1[C@@H]1CO1